Computed effects of one substituent (isolated molecules, 298.15 K, ±0.02 eV):

**Bond dissociation enthalpy**

substituent,molecule,product,bond dissociation enthalpy (eV)
amino,NCCc1cccc(N)c1,N[CH]Cc1cccc(N)c1 + [H],3.993
formyl,Nc1cccc(CCC=O)c1,Nc1cccc(C[CH]C=O)c1 + [H],3.910
methylsulfonyl,CS(=O)(=O)CCc1cccc(N)c1,CS(=O)(=O)[CH]Cc1cccc(N)c1 + [H],4.348
cyclopropyl,Nc1cccc(CCC2CC2)c1,Nc1cccc(C[CH]C2CC2)c1 + [H],4.231
bromo,Nc1cccc(CCBr)c1,Nc1cccc(C[CH]Br)c1 + [H],4.307
benzyl,Nc1cccc(CCCc2ccccc2)c1,Nc1cccc(C[CH]Cc2ccccc2)c1 + [H],4.303
methylthio,CSCCc1cccc(N)c1,CS[CH]Cc1cccc(N)c1 + [H],4.050
phenyl,Nc1cccc(CCc2ccccc2)c1,Nc1cccc(C[CH]c2ccccc2)c1 + [H],3.874
methyl,CCCc1cccc(N)c1,C[CH]Cc1cccc(N)c1 + [H],4.292
tert-butyl,CC(C)(C)CCc1cccc(N)c1,CC(C)(C)[CH]Cc1cccc(N)c1 + [H],4.318
isopropyl,CC(C)CCc1cccc(N)c1,CC(C)[CH]Cc1cccc(N)c1 + [H],4.309
fluoro,Nc1cccc(CCF)c1,Nc1cccc(C[CH]F)c1 + [H],4.338
acetoxy,CC(=O)OCCc1cccc(N)c1,CC(=O)O[CH]Cc1cccc(N)c1 + [H],4.275
ethyl,CCCCc1cccc(N)c1,CC[CH]Cc1cccc(N)c1 + [H],4.302
methoxy,COCCc1cccc(N)c1,CO[CH]Cc1cccc(N)c1 + [H],4.130
cyano,N#CCCc1cccc(N)c1,N#C[CH]Cc1cccc(N)c1 + [H],4.059
dimethylamino,CN(C)CCc1cccc(N)c1,CN(C)[CH]Cc1cccc(N)c1 + [H],3.999
aminomethyl,NCCCc1cccc(N)c1,NC[CH]Cc1cccc(N)c1 + [H],4.309
chloro,Nc1cccc(CCCl)c1,Nc1cccc(C[CH]Cl)c1 + [H],4.257
H,CCc1cccc(N)c1,[CH2]Cc1cccc(N)c1 + [H],4.409
vinyl,C=CCCc1cccc(N)c1,C=C[CH]Cc1cccc(N)c1 + [H],3.714
trifluoromethyl,Nc1cccc(CCC(F)(F)F)c1,Nc1cccc(C[CH]C(F)(F)F)c1 + [H],4.441
hydroxymethyl,Nc1cccc(CCCO)c1,Nc1cccc(C[CH]CO)c1 + [H],4.335
hydroxy,Nc1cccc(CCO)c1,Nc1cccc(C[CH]O)c1 + [H],4.137
acetamido,CC(=O)NCCc1cccc(N)c1,CC(=O)N[CH]Cc1cccc(N)c1 + [H],4.055
carboxy,Nc1cccc(CCC(=O)O)c1,Nc1cccc(C[CH]C(=O)O)c1 + [H],4.071
carbamoyl,NC(=O)CCc1cccc(N)c1,NC(=O)[CH]Cc1cccc(N)c1 + [H],4.105
methoxycarbonyl,COC(=O)CCc1cccc(N)c1,COC(=O)[CH]Cc1cccc(N)c1 + [H],4.081
mercapto,Nc1cccc(CCS)c1,Nc1cccc(C[CH]S)c1 + [H],4.074
ethynyl,C#CCCc1cccc(N)c1,C#C[CH]Cc1cccc(N)c1 + [H],3.881
acetyl,CC(=O)CCc1cccc(N)c1,CC(=O)[CH]Cc1cccc(N)c1 + [H],3.992
nitro,Nc1cccc(CC[N+](=O)[O-])c1,Nc1cccc(C[CH][N+](=O)[O-])c1 + [H],4.208

**Deprotonation enthalpy**

substituent,molecule,product,deprotonation enthalpy (eV)
isopropyl,Cc1nc2ccc(C(C)C)cc2[nH]1,Cc1nc2ccc(C(C)C)cc2[n-]1,14.842
aminomethyl,Cc1nc2ccc(CN)cc2[nH]1,Cc1nc2ccc(CN)cc2[n-]1,14.745
methoxy,COc1ccc2nc(C)[nH]c2c1,COc1ccc2nc(C)[n-]c2c1,14.847
acetoxy,CC(=O)Oc1ccc2nc(C)[nH]c2c1,CC(=O)Oc1ccc2nc(C)[n-]c2c1,14.593
methylthio,CSc1ccc2nc(C)[nH]c2c1,CSc1ccc2nc(C)[n-]c2c1,14.634
acetyl,CC(=O)c1ccc2nc(C)[nH]c2c1,CC(=O)c1ccc2nc(C)[n-]c2c1,14.484
ethynyl,C#Cc1ccc2nc(C)[nH]c2c1,C#Cc1ccc2nc(C)[n-]c2c1,14.606
H,Cc1nc2ccccc2[nH]1,Cc1nc2ccccc2[n-]1,14.840
methyl,Cc1ccc2nc(C)[nH]c2c1,Cc1ccc2nc(C)[n-]c2c1,14.873
chloro,Cc1nc2ccc(Cl)cc2[nH]1,Cc1nc2ccc(Cl)cc2[n-]1,14.587
fluoro,Cc1nc2ccc(F)cc2[nH]1,Cc1nc2ccc(F)cc2[n-]1,14.679
dimethylamino,Cc1nc2ccc(N(C)C)cc2[nH]1,Cc1nc2ccc(N(C)C)cc2[n-]1,14.871
vinyl,C=Cc1ccc2nc(C)[nH]c2c1,C=Cc1ccc2nc(C)[n-]c2c1,14.701
benzyl,Cc1nc2ccc(Cc3ccccc3)cc2[nH]1,Cc1nc2ccc(Cc3ccccc3)cc2[n-]1,14.747
tert-butyl,Cc1nc2ccc(C(C)(C)C)cc2[nH]1,Cc1nc2ccc(C(C)(C)C)cc2[n-]1,14.838
trifluoromethyl,Cc1nc2ccc(C(F)(F)F)cc2[nH]1,Cc1nc2ccc(C(F)(F)F)cc2[n-]1,14.442
hydroxy,Cc1nc2ccc(O)cc2[nH]1,Cc1nc2ccc(O)cc2[n-]1,14.831
acetamido,CC(=O)Nc1ccc2nc(C)[nH]c2c1,CC(=O)Nc1ccc2nc(C)[n-]c2c1,14.585
phenyl,Cc1nc2ccc(-c3ccccc3)cc2[nH]1,Cc1nc2ccc(-c3ccccc3)cc2[n-]1,14.682
carbamoyl,Cc1nc2ccc(C(N)=O)cc2[nH]1,Cc1nc2ccc(C(N)=O)cc2[n-]1,14.533
methoxycarbonyl,COC(=O)c1ccc2nc(C)[nH]c2c1,COC(=O)c1ccc2nc(C)[n-]c2c1,14.539
cyano,Cc1nc2ccc(C#N)cc2[nH]1,Cc1nc2ccc(C#N)cc2[n-]1,14.284
cyclopropyl,Cc1nc2ccc(C3CC3)cc2[nH]1,Cc1nc2ccc(C3CC3)cc2[n-]1,14.845
bromo,Cc1nc2ccc(Br)cc2[nH]1,Cc1nc2ccc(Br)cc2[n-]1,14.557
methylsulfonyl,Cc1nc2ccc(S(C)(=O)=O)cc2[nH]1,Cc1nc2ccc(S(C)(=O)=O)cc2[n-]1,14.288
mercapto,Cc1nc2ccc(S)cc2[nH]1,Cc1nc2ccc(S)cc2[n-]1,14.617
hydroxymethyl,Cc1nc2ccc(CO)cc2[nH]1,Cc1nc2ccc(CO)cc2[n-]1,14.665
amino,Cc1nc2ccc(N)cc2[nH]1,Cc1nc2ccc(N)cc2[n-]1,14.930
ethyl,CCc1ccc2nc(C)[nH]c2c1,CCc1ccc2nc(C)[n-]c2c1,14.853